Conformers (calculated, gas phase, atoms numbered as in the SMILES, hydrogens last, from a machine-learned potential, ±0.4 kJ/mol)

C#CC/C(O)=C\[S@@](C)=O:

conformer: shape, relative energy (kJ/mol)
1: C2-C3-C4-O5 40°; C3-C4-O5-H13 -18°; C4-C6-S7-C8 141°, 0.00
2: C2-C3-C4-O5 -43°; C3-C4-O5-H13 21°; C4-C6-S7-C8 -123°, 0.32
3: C2-C3-C4-O5 79°; C3-C4-O5-H13 -178°; C4-C6-S7-C8 117°, 2.34

C#CC/C(O)=C/SC:

1: C2-C3-C4-O5 179°; C3-C4-O5-H12 179°; C4-C6-S7-C8 -104°, 0.00
2: C2-C3-C4-O5 180°; C3-C4-O5-H12 180°; C4-C6-S7-C8 180°, 15.51